Electron affinities of radicals (computed, gas phase, 298.15 K, ±3 kJ/mol)

radical: anion, electron affinity (kJ/mol)
CCN(C(=O)OC)C1(SC)C[C](C#N)CCN1C: CCN(C(=O)OC)C1(SC)C[C-](C#N)CCN1C, 144
CCN(C(=O)[C](SC)SC1CCCO1)c1nc[nH]n1: CCN(C(=O)[C-](SC)SC1CCCO1)c1nc[nH]n1, 190
CCN(C(=O)[CH]OC(F)(F)F)C1CC(F)N1P(C)C: CCN(C(=O)[CH-]OC(F)(F)F)C1CC(F)N1P(C)C, 223
CCN(C)C(CCl)c1sc(F)c(C(=O)OC)c1[CH]S(C)(=O)=O: CCN(C)C(CCl)c1sc(F)c(C(=O)OC)c1[CH-]S(C)(=O)=O, 231
[CH2]S(=O)(=O)Cc1c(C(CCl)N(C)CC)sc(F)c1C(=O)OC: [CH2-]S(=O)(=O)Cc1c(C(CCl)N(C)CC)sc(F)c1C(=O)OC, 251
CCN(C)c1cc(S(N)(=O)=O)nc(C(F)(F)CC(CCO)=N[O])n1: CCN(C)c1cc(S(N)(=O)=O)nc(C(F)(F)CC(CCO)=N[O-])n1, 270
CCN(C(=O)C(SC)SC1CCCO1)C1=N[N]C=N1: CCN(C(=O)C(SC)SC1CCCO1)c1nc[n-]n1, 334
CCN(C)c1cc(S([NH])(=O)=O)nc(C(F)(F)CC(CCO)=NO)n1: CCN(C)c1cc(S([NH-])(=O)=O)nc(C(F)(F)CC(CCO)=NO)n1, 387